Conformers (calculated, isolated molecules, atoms numbered as in the SMILES, hydrogens last, machine-learned potential, ±0.4 kJ/mol)

CN(C)[C@@H](Oc1ccnnc1)c1c[nH]nc1O

conformer: shape, energy above the lowest (kJ/mol)
- 1: C1-N2-C4-O5 68°; N2-C4-O5-C6 -152°; C4-O5-C6-C7 -10°; N2-C4-C12-C13 -143°; N15-C16-O17-H30 168°; hydrogen bond O17-H···N2 2.04 Å, 0.00
- 2: C1-N2-C4-O5 -58°; N2-C4-O5-C6 -148°; C4-O5-C6-C7 167°; N2-C4-C12-C13 -144°; N15-C16-O17-H30 169°; hydrogen bond O17-H···N2 2.05 Å, 2.65
- 3: C1-N2-C4-O5 -63°; N2-C4-O5-C6 -159°; C4-O5-C6-C7 175°; N2-C4-C12-C13 -102°; N15-C16-O17-H30 -2°, 9.86
- 4: C1-N2-C4-O5 65°; N2-C4-O5-C6 -163°; C4-O5-C6-C7 -3°; N2-C4-C12-C13 72°; N15-C16-O17-H30 3°, 12.12

CN(C)[C@@H](S)N[C@@H]1C[C@@H]2CCO[C@H]2[C@H](N(C)N(C)C)C1

- 1: C1-N2-C4-S5 -61°; N2-C4-S5-H28 71°; N2-C4-N6-C7 91°; C4-N6-C7-C8 70°; C13-C14-N15-C16 80°; N6 on C7 equatorial; C10 on C9 equatorial; O12 on C13 equatorial; N15 on C14 equatorial, 0.00
- 2: C1-N2-C4-S5 -59°; N2-C4-S5-H28 79°; N2-C4-N6-C7 171°; C4-N6-C7-C8 -53°; C13-C14-N15-C16 163°; N6 on C7 equatorial; C10 on C9 equatorial; O12 on C13 equatorial; N15 on C14 equatorial, 0.22
- 3: C1-N2-C4-S5 71°; N2-C4-S5-H28 -89°; N2-C4-N6-C7 68°; C4-N6-C7-C8 -95°; C13-C14-N15-C16 -26°; N6 on C7 equatorial; C10 on C9 equatorial; O12 on C13 equatorial; N15 on C14 equatorial, 4.15
- 4: C1-N2-C4-S5 -60°; N2-C4-S5-H28 -42°; N2-C4-N6-C7 51°; C4-N6-C7-C8 -170°; C13-C14-N15-C16 164°; N6 on C7 equatorial; C10 on C9 equatorial; O12 on C13 equatorial; N15 on C14 equatorial, 4.52
- 5: C1-N2-C4-S5 -56°; N2-C4-S5-H28 -74°; N2-C4-N6-C7 139°; C4-N6-C7-C8 64°; C13-C14-N15-C16 57°; N6 on C7 equatorial; C10 on C9 equatorial; O12 on C13 equatorial; N15 on C14 equatorial, 12.10

CN(C)[C@@H](S)N[C@H]1C[C@@H]2CCO[C@@H]2[C@@H](N(C)N(C)C)C1

- 1: C1-N2-C4-S5 -59°; N2-C4-S5-H28 -44°; N2-C4-N6-C7 51°; C4-N6-C7-C8 67°; C13-C14-N15-C16 -82°; N6 on C7 equatorial; C10 on C9 axial; O12 on C13 equatorial; N15 on C14 equatorial, 0.00
- 2: C1-N2-C4-S5 -58°; N2-C4-S5-H28 78°; N2-C4-N6-C7 168°; C4-N6-C7-C8 178°; C13-C14-N15-C16 40°; N6 on C7 equatorial; C10 on C9 axial; O12 on C13 equatorial; N15 on C14 equatorial, 3.74
- 3: C1-N2-C4-S5 55°; N2-C4-S5-H28 46°; N2-C4-N6-C7 -76°; C4-N6-C7-C8 82°; C13-C14-N15-C16 -47°; N6 on C7 equatorial; C10 on C9 axial; O12 on C13 equatorial; N15 on C14 equatorial, 14.07
- 4: C1-N2-C4-S5 70°; N2-C4-S5-H28 -89°; N2-C4-N6-C7 60°; C4-N6-C7-C8 63°; C13-C14-N15-C16 25°, 17.47
- 5: C1-N2-C4-S5 161°; N2-C4-S5-H28 169°; N2-C4-N6-C7 -85°; C4-N6-C7-C8 133°; C13-C14-N15-C16 -49°; N6 on C7 equatorial; C10 on C9 axial; O12 on C13 equatorial; N15 on C14 equatorial, 18.62

CN(C)[C@@H](SC1CC1)[C@@H](N)N(N)[C@@]1(C(=O)O)NCN[C@]1(C#N)NO

- 1: C1-N2-C4-S5 46°; N2-C4-S5-C6 66°; C4-S5-C6-C7 92°; N2-C4-C9-N10 -30°; C4-C9-N10-H38 -114°; hydrogen bond N10-H···N2 2.10 Å; hydrogen bond O16-H···N17 1.81 Å; hydrogen bond N17-H···N10 2.10 Å, 0.00
- 2: C1-N2-C4-S5 171°; N2-C4-S5-C6 -109°; C4-S5-C6-C7 161°; N2-C4-C9-N10 167°; C4-C9-N10-H38 55°; hydrogen bond N12-H···N2 2.13 Å; hydrogen bond N17-H···N10 2.03 Å, 10.08
- 3: C1-N2-C4-S5 75°; N2-C4-S5-C6 -97°; C4-S5-C6-C7 169°; N2-C4-C9-N10 7°; C4-C9-N10-H38 161°; hydrogen bond N10-H···N17 2.18 Å, 17.37
- 4: C1-N2-C4-S5 -158°; N2-C4-S5-C6 58°; C4-S5-C6-C7 95°; N2-C4-C9-N10 77°; C4-C9-N10-H38 71°; hydrogen bond N12-H···O15 2.14 Å, 28.91
- 5: C1-N2-C4-S5 -57°; N2-C4-S5-C6 -147°; C4-S5-C6-C7 -157°; N2-C4-C9-N10 -70°; C4-C9-N10-H38 -44°; hydrogen bond N17-H···N2 1.95 Å, 37.85